Isomers, computed (gas phase, 298.15 K)

**C9H20N2OSi (±0.01 eV)**

isomer: ΔH relative to the lowest isomer listed (eV)
C[Si](C)(C)[C@@H]1NC[C@@H]2NCC[C@@H]2O1: 0.000
C[Si](C)(C)[C@@H]1NC[C@H]2NCC[C@@H]2O1: 0.170
C[Si](C)(C)[C@@H]1NC[C@H]2NCC[C@H]2O1: 0.161
C[Si](C)(C)[C@@H]1NC[C@@H]2NCC[C@H]2O1: 0.428

**C10H9BrN2O (±0.03 eV)**

CC(=O)Nc1cc2cccc(Br)c2[nH]1: 0.000
N#Cc1ccc(CN(C=O)CBr)cc1: 0.915
CC(=O)Nc1cccc2cc(Br)[nH]c12: 0.147
CC(=O)Nc1c[nH]c2cc(Br)ccc12: 0.214
CC(=O)Nc1ccc2c(Br)c[nH]c2c1: 0.225